# Geometry (calculated, gas phase, Å, at the energy minimum)

## O=C(Oc1nncc2ccsc12)c1c[nH]cc1F, C11H6FN3O2S

Rotational constants (GHz): 0.856, 0.226, 0.208

24
O=C(Oc1nncc2ccsc12)c1c[nH]cc1F
C -0.02 2.09 -2.96
C 0.10 0.04 1.38
C -0.95 -0.69 3.71
H -1.36 -0.91 4.68
C -0.13 1.00 -0.72
C 0.60 1.47 -1.89
H -1.54 -4.54 1.08
H -1.05 2.32 -3.10
N 0.94 2.40 -3.86
C -1.27 -3.55 1.40
O -1.32 1.06 -0.57
H 3.07 2.15 -4.00
S -0.49 -2.49 0.27
F 2.94 0.89 -1.45
C 2.18 2.00 -3.43
H -1.93 -3.50 3.45
C -1.46 -2.99 2.63
C 1.98 1.42 -2.21
N -0.44 0.52 3.56
H 0.76 2.87 -4.73
O 0.71 0.46 0.22
C -0.97 -1.65 2.68
C -0.42 -1.25 1.46
N 0.09 0.88 2.38

## O=C(Oc1nncnc1CCO)c1cnon1, C8H7N5O4

Rotational constants (GHz): 0.956, 0.299, 0.262

24
O=C(Oc1nncnc1CCO)c1cnon1
O 0.23 1.81 1.02
N 2.45 -0.23 -2.36
C -0.73 -1.05 1.36
N -2.79 -2.25 0.05
O 0.34 -0.89 -0.79
C -2.77 -2.02 1.36
C 1.57 1.62 -3.20
H -0.80 1.28 2.74
O -0.81 0.91 -1.55
H -3.64 -2.35 1.90
H -0.60 1.74 0.55
O 3.30 0.39 -3.21
H 0.48 -0.84 3.06
H 0.90 2.44 -3.43
N -1.74 -1.85 -0.66
C -0.76 -1.26 -0.03
C 0.18 0.22 -1.54
H 1.34 -0.53 1.54
C 0.16 1.11 2.25
C 0.40 -0.39 2.08
H 0.94 1.53 2.88
N 2.75 1.54 -3.73
N -1.78 -1.45 2.06
C 1.37 0.51 -2.35

## O=C(Oc1nnco1)c1ccccc1, C9H6N2O3

Rotational constants (GHz): 2.617, 0.336, 0.315

20
O=C(Oc1nnco1)c1ccccc1
O -1.48 0.03 0.07
C 3.28 -0.26 0.26
H -0.21 -1.80 0.88
C 0.88 -0.10 0.16
O -2.97 0.78 -1.52
H 4.26 0.17 0.08
C 2.14 0.46 -0.06
C -4.13 1.47 -1.42
H 4.06 -2.09 1.05
C 0.77 -1.38 0.71
O -0.30 1.81 -0.66
H 1.83 -3.08 1.45
N -3.41 1.27 0.60
C 3.17 -1.53 0.80
H -4.67 1.69 -2.32
H 2.20 1.45 -0.49
C -0.30 0.71 -0.20
N -4.44 1.78 -0.21
C 1.91 -2.09 1.03
C -2.60 0.72 -0.23

## O=C(Oc1nnco1)c1ccccc1C(F)(F)F, C10H5F3N2O3

Rotational constants (GHz): 0.800, 0.268, 0.215

23
O=C(Oc1nnco1)c1ccccc1C(F)(F)F
O 0.95 -1.21 -1.01
F 1.86 -1.00 1.61
O 2.58 0.94 -2.32
N 2.07 0.83 -4.47
O 0.46 0.96 -1.41
C 3.02 0.90 -3.60
F 0.68 -2.78 1.35
C -0.48 -0.74 1.63
C 0.35 -0.23 -0.70
C -1.73 0.75 0.20
H -3.57 1.50 0.99
H -3.34 0.29 3.14
N 0.87 0.82 -3.72
C -2.58 0.20 2.37
H 4.08 0.92 -3.78
C -1.47 -0.60 2.60
H -1.35 -1.11 3.55
F 0.80 -1.83 3.27
C -2.71 0.88 1.17
C -0.62 -0.06 0.41
C 0.72 -1.60 1.95
C 1.25 0.88 -2.50
H -1.82 1.28 -0.74

## O=C(Oc1nncs1)[C@H]1SCC[C@H]2N[C@H]3OCC[C@@H]3[C@H]21, C12H15N3O3S2

Rotational constants (GHz): 0.473, 0.206, 0.165

35
O=C(Oc1nncs1)[C@H]1SCC[C@H]2N[C@H]3OCC[C@@H]3[C@H]21
H 2.23 1.31 -0.48
H 0.82 0.45 1.21
N 2.81 -0.72 -0.38
H 1.52 -2.90 -0.75
H 0.51 -0.99 -1.44
O 2.21 0.57 -2.38
H 0.52 -4.52 0.87
N -2.18 3.22 1.61
H -4.96 4.19 0.27
C 1.71 -2.80 0.32
H 0.67 0.90 -3.69
C -1.82 -0.21 0.89
S -3.97 1.92 0.32
C -0.05 1.06 -1.59
S -1.01 -2.75 0.62
H -0.54 -1.12 2.30
C -4.12 3.61 0.62
O -1.62 1.03 1.44
H 2.66 -3.32 0.51
C -2.48 2.04 1.18
H 3.68 -0.40 0.02
C 2.06 0.35 -0.99
N -3.14 4.15 1.28
H 1.23 2.35 -2.84
C 0.59 -3.45 1.09
H -1.03 0.81 -2.00
C 1.00 1.29 -2.73
C 0.62 -0.45 0.62
C 0.63 -0.07 -0.85
C 1.92 -1.32 0.65
O -2.79 -0.49 0.25
H 2.38 -1.25 1.64
H -0.14 1.95 -0.97
H 0.72 -3.35 2.17
C -0.64 -1.09 1.21

## O=C(Oc1nncs1)[C@H]1SCC[C@H]2N[C@@H]3OCC[C@@H]3[C@@H]21, C12H15N3O3S2

Rotational constants (GHz): 0.518, 0.174, 0.145

35
O=C(Oc1nncs1)[C@H]1SCC[C@H]2N[C@@H]3OCC[C@@H]3[C@@H]21
H -2.20 -0.97 2.64
C -2.56 -0.02 2.23
C 0.43 -2.51 -2.30
C -2.12 -0.76 -0.10
H -1.56 -0.80 -3.30
H 0.15 0.44 -2.17
C -0.16 0.42 0.95
H 5.75 3.95 1.08
H 1.82 -1.07 -1.40
C -3.17 -0.23 0.85
O 1.05 2.22 -0.12
O -0.99 -2.50 -2.30
H 0.75 -3.51 -2.03
O 2.00 1.10 1.60
N -2.58 -0.93 -1.48
H -3.29 0.38 2.93
H 0.69 -1.86 -0.28
S -1.20 1.18 2.25
C -0.26 -0.36 -1.55
S 3.47 3.17 0.54
H -3.57 0.71 0.47
C 0.80 -1.44 -1.28
C 3.15 1.82 1.57
C 0.99 1.36 0.72
H 0.81 -2.26 -3.29
C -0.97 0.22 -0.31
C 5.00 3.22 1.33
C -1.40 -1.12 -2.28
H 0.23 -0.51 1.35
H -1.71 -1.70 0.31
H -3.23 -1.69 -1.60
H -4.00 -0.94 0.94
N 5.19 2.31 2.24
H -1.41 1.18 -0.59
N 4.10 1.49 2.38